One bond to hydrogen stretched or pressed, calculated positions (Å) and forces (eV/Å, ±0.009). Atoms in the order of the SMILES, hydrogens last

molecule	bond	relaxed length (Å)	length (Å)	force on H, away from its neighbour (eV/Å)	energy above the relaxed shape (eV)
C[Si](C)(C)O/C=C/CO	C3–H15	1.091	1.419	-4.495	0.999
C=C(C)c1ccc(CC)s1	C9–H20	1.089	0.959	6.314	0.360
CC(=O)OC[C@](N)(O)[C@@H]1CO1	O8–H19	0.964	1.060	-3.430	0.182
C=CC[C@H](O)[C@@H](O)CCl	C8–H20	1.086	0.999	3.800	0.151
Nc1ccc(/C=C\C=C\Oc2ccccc2)cc1	N1–H20	1.007	0.925	4.806	0.178
C=C(C)CSSCC(=C)C	C10–H24	1.091	1.004	3.706	0.149
CO[C@H]1CC[C@H](Br)C1	C1–H10	1.085	1.303	-4.030	0.537

## C[Si](C)(C)O/C=C/CO

Positions:
C1 1.590 -1.347 0.289
Si2 1.193 0.455 0.522
C3 1.406 1.402 -1.066
C4 2.238 1.192 1.863
O5 -0.361 0.627 1.099
C6 -1.529 0.247 0.541
C7 -1.717 -0.314 -0.657
C8 -3.084 -0.689 -1.123
O9 -3.227 -2.095 -1.307
H10 1.427 -1.901 1.213
H11 2.639 -1.465 0.010
H12 0.987 -1.809 -0.491
H13 2.454 1.375 -1.374
H14 0.810 0.997 -1.882
H15 1.042 2.762 -0.889
H16 3.297 1.142 1.604
H17 1.980 2.239 2.025
H18 2.095 0.661 2.804
H19 -2.375 0.456 1.186
H20 -0.887 -0.536 -1.314
H21 -3.831 -0.311 -0.418
H22 -3.298 -0.256 -2.098
H23 -2.934 -2.518 -0.497

Forces:
C1 0.035 0.027 -0.101
Si2 -0.128 0.278 0.155
C3 -0.941 3.514 0.537
C4 0.008 -0.002 0.003
O5 0.024 -0.032 -0.008
C6 0.002 -0.012 -0.015
C7 -0.022 0.025 0.048
C8 0.015 -0.003 -0.014
O9 -0.003 -0.013 -0.003
H10 -0.010 0.009 0.030
H11 -0.004 -0.010 0.006
H12 -0.007 -0.016 -0.006
H13 -0.038 0.290 0.001
H14 -0.104 0.274 -0.025
H15 1.157 -4.305 -0.579
H16 -0.004 0.002 0.005
H17 -0.001 -0.020 -0.020
H18 0.007 -0.011 0.003
H19 0.006 0.004 -0.003
H20 0.020 -0.007 -0.018
H21 -0.006 0.005 0.008
H22 -0.003 -0.001 -0.004
H23 -0.001 0.004 0.002

## C=C(C)c1ccc(CC)s1

Positions:
C1 2.655 -0.591 -1.708
C2 2.353 -0.389 -0.418
C3 3.389 -0.546 0.659
C4 1.014 -0.005 0.026
C5 0.594 0.219 1.312
C6 -0.779 0.578 1.400
C7 -1.401 0.629 0.186
C8 -2.835 0.940 -0.107
C9 -3.603 -0.255 -0.670
S10 -0.297 0.232 -1.078
H11 1.917 -0.481 -2.491
H12 3.655 -0.874 -2.003
H13 3.090 -1.308 1.378
H14 4.344 -0.834 0.227
H15 3.524 0.387 1.207
H16 1.247 0.129 2.167
H17 -1.290 0.793 2.327
H18 -2.898 1.776 -0.806
H19 -3.295 1.273 0.824
H20 -3.220 -0.547 -1.499
H21 -3.571 -1.092 0.026
H22 -4.645 0.006 -0.850

Forces:
C1 -0.022 0.000 -0.041
C2 -0.011 0.023 0.024
C3 0.004 -0.001 0.000
C4 0.016 -0.011 0.036
C5 0.018 -0.003 -0.039
C6 0.009 -0.005 0.016
C7 -0.027 -0.006 -0.013
C8 -0.059 0.039 0.092
C9 -2.419 1.787 5.204
S10 -0.013 0.003 -0.016
H11 0.018 -0.004 0.016
H12 0.010 -0.003 0.000
H13 0.000 -0.007 0.005
H14 0.000 -0.001 0.000
H15 -0.003 0.001 -0.002
H16 0.001 0.002 0.002
H17 -0.005 0.003 0.005
H18 0.006 -0.006 -0.002
H19 0.019 0.018 -0.009
H20 2.540 -1.899 -5.460
H21 -0.051 0.045 0.085
H22 -0.030 0.029 0.097

## CC(=O)OC[C@](N)(O)[C@@H]1CO1

Positions:
C1 -2.055 1.097 2.135
C2 -1.613 1.099 0.706
O3 -1.314 2.071 0.065
O4 -1.570 -0.165 0.221
C5 -1.016 -0.324 -1.088
C6 0.444 -0.750 -0.973
N7 0.946 -0.963 -2.295
O8 0.533 -1.940 -0.206
C9 1.265 0.346 -0.320
C10 2.474 0.025 0.431
O11 1.248 0.338 1.109
H12 -2.313 2.106 2.437
H13 -2.896 0.423 2.276
H14 -1.224 0.739 2.740
H15 -1.583 -1.122 -1.563
H16 -1.106 0.601 -1.650
H17 0.427 -1.707 -2.746
H18 1.913 -1.255 -2.251
H19 0.230 -1.691 0.779
H20 1.159 1.328 -0.765
H21 2.778 -1.010 0.517
H22 3.245 0.776 0.531

Forces:
C1 -0.006 0.010 0.026
C2 -0.002 -0.011 -0.019
O3 0.003 0.024 -0.002
O4 -0.001 -0.007 -0.007
C5 0.014 0.001 0.006
C6 -0.066 0.000 0.160
N7 -0.016 -0.027 0.014
O8 -0.931 0.649 3.046
C9 0.011 0.034 -0.019
C10 0.015 -0.026 -0.005
O11 -0.014 0.020 0.024
H12 -0.001 -0.010 -0.009
H13 0.008 0.004 -0.002
H14 -0.003 -0.001 0.007
H15 -0.002 -0.005 0.004
H16 -0.007 0.013 -0.008
H17 0.002 0.003 0.001
H18 0.024 -0.004 -0.005
H19 0.979 -0.672 -3.221
H20 0.001 -0.008 0.008
H21 -0.006 0.007 0.000
H22 -0.001 0.006 0.001

## C=CC[C@H](O)[C@@H](O)CCl

Positions:
C1 2.555 -1.339 0.078
C2 1.359 -1.543 0.632
C3 0.071 -1.558 -0.126
C4 -0.876 -0.428 0.279
O5 -2.152 -0.599 -0.310
C6 -0.311 0.941 -0.085
O7 -0.272 0.983 -1.501
C8 -1.187 2.041 0.475
Cl9 -0.560 3.640 -0.031
H10 3.458 -1.338 0.671
H11 2.653 -1.173 -0.985
H12 1.297 -1.704 1.704
H13 -0.462 -2.493 0.056
H14 0.265 -1.486 -1.198
H15 -1.036 -0.463 1.359
H16 -2.046 -0.391 -1.244
H17 0.698 1.037 0.328
H18 -0.069 1.886 -1.762
H19 -1.182 2.029 1.561
H20 -2.122 1.968 0.132

Forces:
C1 -0.038 -0.011 0.049
C2 0.048 0.003 -0.009
C3 -0.016 -0.001 -0.024
C4 0.033 -0.011 0.014
O5 -0.018 0.012 0.019
C6 0.094 0.018 0.066
O7 -0.024 0.009 -0.019
C8 3.412 0.209 1.290
Cl9 0.010 0.026 -0.008
H10 -0.001 0.000 0.000
H11 0.009 0.007 -0.037
H12 -0.009 -0.001 0.009
H13 -0.002 -0.002 0.000
H14 0.002 0.001 0.009
H15 0.000 0.001 -0.011
H16 0.000 0.003 -0.014
H17 -0.012 -0.017 -0.014
H18 0.006 -0.003 0.003
H19 0.057 -0.006 0.005
H20 -3.552 -0.236 -1.329

## Nc1ccc(/C=C\C=C\Oc2ccccc2)cc1

Positions:
N1 0.375 -5.975 -1.316
C2 0.837 -4.658 -1.345
C3 2.201 -4.383 -1.464
C4 2.649 -3.075 -1.553
C5 1.764 -1.992 -1.509
C6 2.289 -0.624 -1.599
C7 1.839 0.472 -0.956
C8 0.781 0.521 0.033
C9 0.362 1.682 0.549
O10 -0.544 1.712 1.571
C11 -1.331 2.830 1.680
C12 -1.683 3.614 0.588
C13 -2.502 4.723 0.786
C14 -2.976 5.037 2.053
C15 -2.629 4.230 3.134
C16 -1.806 3.128 2.953
C17 0.398 -2.281 -1.420
C18 -0.059 -3.587 -1.338
H19 1.044 -6.640 -0.966
H20 -0.449 -6.080 -0.908
H21 2.910 -5.201 -1.495
H22 3.710 -2.885 -1.646
H23 3.152 -0.498 -2.242
H24 2.338 1.411 -1.164
H25 0.342 -0.397 0.399
H26 0.747 2.645 0.236
H27 -1.341 3.355 -0.403
H28 -2.777 5.334 -0.062
H29 -3.613 5.897 2.198
H30 -2.996 4.463 4.124
H31 -1.521 2.493 3.780
H32 -0.321 -1.474 -1.446
H33 -1.122 -3.784 -1.285

Forces:
N1 4.212 0.517 -1.916
C2 0.108 0.021 -0.075
C3 -0.025 -0.008 0.004
C4 0.009 -0.006 0.007
C5 -0.028 0.015 -0.002
C6 -0.009 0.000 0.008
C7 -0.014 -0.022 0.009
C8 0.008 -0.003 -0.013
C9 -0.009 -0.003 0.011
O10 0.008 -0.005 -0.009
C11 -0.001 -0.007 -0.003
C12 -0.003 0.022 0.010
C13 0.002 -0.007 -0.021
C14 0.007 -0.009 0.011
C15 -0.003 0.001 -0.021
C16 -0.015 0.014 0.027
C17 0.032 0.037 -0.005
C18 -0.051 -0.068 0.017
H19 0.039 0.037 -0.073
H20 -4.316 -0.552 2.042
H21 -0.003 0.006 -0.003
H22 0.006 0.004 0.002
H23 0.008 0.002 -0.006
H24 0.001 -0.001 -0.004
H25 0.004 0.012 0.001
H26 0.007 0.004 -0.002
H27 0.000 0.001 -0.005
H28 0.002 -0.006 0.011
H29 -0.003 0.001 0.001
H30 0.003 -0.003 0.000
H31 0.006 0.001 -0.004
H32 0.005 -0.006 0.005
H33 0.016 0.010 -0.006

## C=C(C)CSSCC(=C)C

Positions:
C1 1.553 -1.618 0.989
C2 0.824 -2.057 -0.039
C3 1.281 -3.160 -0.944
C4 -0.505 -1.443 -0.340
S5 -0.542 -0.538 -1.932
S6 0.729 1.013 -1.641
C7 -0.386 2.338 -1.053
C8 -0.939 2.085 0.313
C9 -2.229 1.778 0.477
C10 0.029 2.178 1.453
H11 2.519 -2.048 1.218
H12 1.197 -0.819 1.627
H13 2.264 -3.524 -0.655
H14 0.579 -3.997 -0.914
H15 1.325 -2.814 -1.977
H16 -1.270 -2.212 -0.483
H17 -0.830 -0.767 0.446
H18 -1.176 2.462 -1.790
H19 0.250 3.227 -1.064
H20 -2.900 1.719 -0.367
H21 -2.636 1.580 1.459
H22 -0.433 1.883 2.392
H23 0.400 3.199 1.556
H24 0.826 1.591 1.284

Forces:
C1 -0.014 0.036 0.020
C2 0.011 -0.009 -0.004
C3 -0.033 -0.011 0.008
C4 0.012 -0.034 -0.020
S5 -0.011 0.004 0.002
S6 0.015 -0.003 0.001
C7 -0.003 0.007 0.018
C8 -0.117 0.036 0.015
C9 0.052 0.011 -0.005
C10 -2.738 2.033 0.577
H11 -0.003 -0.002 -0.006
H12 0.008 -0.019 -0.014
H13 0.003 0.000 0.001
H14 0.016 0.017 0.000
H15 0.007 -0.001 -0.004
H16 0.007 0.013 0.004
H17 -0.008 0.005 0.011
H18 -0.006 0.001 -0.008
H19 0.002 -0.002 -0.003
H20 -0.020 -0.006 -0.017
H21 -0.002 0.003 0.002
H22 -0.061 0.041 0.019
H23 -0.054 0.057 0.016
H24 2.937 -2.175 -0.616

## CO[C@H]1CC[C@H](Br)C1

Positions:
C1 -0.802 1.155 -2.311
O2 0.088 0.261 -1.681
C3 0.225 0.522 -0.294
C4 -0.970 0.011 0.541
C5 -0.459 -1.247 1.246
C6 1.012 -0.948 1.483
Br7 1.207 0.285 3.003
C8 1.446 -0.266 0.198
H9 -1.814 1.079 -1.902
H10 -0.832 0.841 -3.575
H11 -0.460 2.188 -2.202
H12 0.360 1.599 -0.153
H13 -1.834 -0.187 -0.091
H14 -1.257 0.758 1.280
H15 -0.510 -2.104 0.570
H16 -1.001 -1.495 2.154
H17 1.614 -1.806 1.760
H18 1.646 -1.039 -0.547
H19 2.339 0.342 0.309

Forces:
C1 0.022 -0.970 -3.290
O2 -0.105 0.037 -0.267
C3 -0.038 0.063 0.043
C4 -0.016 0.017 0.012
C5 0.018 -0.006 -0.012
C6 -0.014 0.017 0.012
Br7 0.000 -0.006 -0.007
C8 0.016 -0.004 -0.006
H9 0.001 -0.074 -0.195
H10 0.073 0.991 3.906
H11 0.037 -0.033 -0.186
H12 0.000 -0.011 0.001
H13 0.006 -0.004 0.001
H14 0.002 -0.005 -0.006
H15 0.001 -0.006 -0.005
H16 -0.005 0.000 0.013
H17 -0.002 -0.002 -0.008
H18 0.003 -0.007 -0.004
H19 0.003 0.004 -0.001